**Bonds broken and formed (calculated, isolated molecules, 298.15 K, bond dissociation enthalpies in kJ/mol, ±2 kJ/mol)**

ClCNCCc1ccccc1 + OO -> O + OC(Cl)NCCc1ccccc1; broken H-C in ClCNCCc1ccccc1 400, O-O in OO 210; formed H-O in O 496, C-O in OC(Cl)NCCc1ccccc1 395; ΔH 610 - 891 = -281 kJ/mol